Reaction enthalpies from bond strengths (calculated, isolated molecules, 298.15 K, bond dissociation enthalpies in kJ/mol, ±3 kJ/mol)

CC(=O)CC1COC(=O)C1C(F)F + chlorine, ClCl → acetyl chloride, CC(=O)Cl + O=C1OCC(CCl)C1C(F)F: ΔH -110 kJ/mol
  broken: C-C in CC(=O)CC1COC(=O)C1C(F)F 354, Cl-Cl in chlorine, ClCl 242
  formed: C-Cl in acetyl chloride, CC(=O)Cl 352, C-Cl in O=C1OCC(CCl)C1C(F)F 354